Geometry (calculated, gas phase, Å, at the energy minimum)

CN(c1ccc2ccnnc2c1)[C@@H]1CCSCNC1, C14H18N4S:

Rotational constants (GHz): 0.899, 0.154, 0.147

37
C14H18N4S
C 0.2586 0.3003 -1.0292
S -2.4226 -2.1475 3.0528
H -3.3365 -2.0164 0.8936
H -2.8813 0.7952 1.9613
H -0.1396 -1.8352 -0.8527
H -1.2363 2.5051 -1.2436
H -2.0866 0.0556 4.0154
C 2.4949 -0.5553 -2.5552
H 0.9657 2.2918 -1.4857
C 1.1049 1.2288 -1.6000
C 3.6266 -0.8645 -3.3166
C -0.3158 0.4178 2.0743
H 0.6992 0.5603 1.6985
C -1.1435 2.0952 -0.2399
N -0.2220 -0.4344 3.2460
C 2.2180 0.8155 -2.3699
H 0.3263 -1.2585 3.0395
H -3.2283 0.2969 0.3178
C 1.6133 -1.5023 -1.9722
C 0.5354 -1.0902 -1.2459
N 3.0023 1.8000 -2.8973
C -3.3097 -1.2964 1.7119
N 4.0522 1.4857 -3.6024
C -2.6954 0.0096 1.2261
H 1.7932 -2.5581 -2.1258
H -2.0826 2.2581 0.2816
H -4.3359 -1.1196 2.0300
N -0.8869 0.6683 -0.3210
C -1.1975 -0.0762 0.9091
H -0.6779 1.3971 2.3983
H -0.3552 2.6473 0.2842
C -1.4592 -0.8221 3.8673
H -1.2495 -1.2490 4.8467
C 4.3638 0.1824 -3.8121
H -0.9543 -1.1212 0.7298
H 5.2509 0.0264 -4.4077
H 3.9114 -1.8906 -3.5068

CN(c1ccc2ccnnc2n1)[C@@H]1CC[C@@H]2C[C@H](C#N)CC[C@@H]2C1, C19H23N5:

Rotational constants (GHz): 0.687, 0.098, 0.092

47
C19H23N5
H 1.0335 -2.3815 -3.4783
H 1.0435 2.2745 6.8572
N 0.1340 0.3534 2.8012
H -0.1803 0.3332 7.8845
H 1.1001 -3.0076 -1.1265
H -0.7343 -2.6746 -4.9636
H -2.1985 -1.0560 -1.0245
C 0.7018 1.5197 4.8587
C -0.0600 0.4326 6.8160
C 0.7371 1.3017 2.1100
N 0.7512 1.2058 0.7502
H 1.6772 1.6862 -1.0420
C 0.3920 -2.2267 -0.8416
C 0.1194 0.0577 0.1010
C 0.2473 -1.6412 -3.3277
C 0.6077 1.4918 6.2502
C -2.1743 -1.3178 -4.1001
H -0.5457 -0.3660 0.8511
C -2.1545 -0.2386 -3.0284
H -1.4275 1.2381 -0.8238
C -0.7338 -1.6749 -4.5272
H -2.6586 -2.2170 -3.7187
H 1.8040 3.3735 4.6011
H -2.7431 -0.9947 -4.9707
N -0.5421 -0.5617 4.7873
H -3.1677 0.0933 -2.8026
N -0.6184 -0.5644 6.0912
C 1.3654 2.4367 2.7437
H -0.2262 -2.6401 -0.0400
H -0.0576 0.9187 -1.8704
C 1.6041 2.0790 -0.0334
C -1.4466 -0.7112 -1.7406
C 0.1048 0.4548 4.1501
H 1.8303 -0.6177 -1.0304
H -1.1363 -2.7841 -2.1959
H 1.7107 -1.2986 0.5909
N 0.0925 0.0013 -6.3669
H 2.6143 2.1231 0.3754
C 1.3448 2.5332 4.0971
C -0.7041 0.4708 -1.1097
H 0.7377 -0.6673 -3.2878
C 1.1304 -1.0142 -0.2879
C -0.2728 -0.7540 -5.5700
H 1.2056 3.0932 -0.0973
H 1.8334 3.2065 2.1514
H -1.6289 0.6324 -3.4315
C -0.5116 -1.9009 -2.0308

CN(c1ccc2ccnnc2n1)[C@@H]1CC[C@@H]2C[C@H](C#N)CC[C@H]2C1, C19H23N5:

Rotational constants (GHz): 0.455, 0.111, 0.096

47
C19H23N5
C -3.4251 1.9534 2.0227
H -0.7289 -0.5585 -2.9734
C -2.4755 0.0611 -0.0478
C -1.7221 1.3617 0.2374
C 1.7370 1.2088 -2.5799
H -1.4799 1.1037 2.3474
H -2.1308 2.1253 -0.4366
C -0.2191 1.1932 -0.0447
C -1.0073 0.1008 -2.1507
H -1.4433 2.7805 1.8371
H -3.8981 2.7190 1.4027
C -2.3336 -0.3531 -1.5231
H 0.3114 0.9433 0.8766
H -4.4575 -0.7746 0.1504
H -1.1242 1.1045 -2.5659
H 6.4087 -2.6500 0.7712
C -5.5598 0.7215 2.1040
C 3.7699 -0.4113 -1.4828
H -3.1649 0.0652 -2.0947
H 0.1925 2.1401 -0.4054
N 2.1200 -1.1850 0.1119
C 3.1049 -1.8728 0.7353
C -3.9498 0.1761 0.3227
H -4.4274 0.9158 -0.3268
C 4.8814 -3.2910 2.1373
N 1.4248 0.1849 -1.6020
N 3.5818 -3.2657 2.5132
C 2.4262 -0.4818 -0.9614
C -1.9493 1.8270 1.6729
H -3.7040 -0.1382 2.4376
N -6.6871 0.8251 2.3415
H 2.0356 0.7831 -3.5394
H 5.7752 -1.0688 -1.2233
C 5.3628 -2.6099 1.0453
H 3.9837 0.1609 -2.3716
H 0.8519 1.8143 -2.7459
C 4.4485 -1.8624 0.3027
H 0.0281 -0.8679 -0.5670
C 4.7588 -1.0948 -0.8530
H -3.5516 2.2562 3.0618
C 0.0660 0.0944 -1.0729
H -2.4212 -1.4384 -1.5943
H 5.5193 -3.8931 2.7668
H -2.0276 -0.7165 0.5825
N 2.7063 -2.5751 1.8329
H 2.5292 1.8708 -2.2280
C -4.1358 0.6186 1.7767

CN(c1ccc2nc[nH]c2n1)c1ccccc1[Si](C)(C)C, C16H20N4Si:

Rotational constants (GHz): 0.520, 0.181, 0.163

41
C16H20N4Si
C -0.6099 0.2808 -1.3748
C 2.3322 -0.6378 -1.1411
H -0.3279 3.6753 -1.6844
H 0.0273 -2.8342 -0.4196
C 0.9245 -0.4746 4.1256
N -1.6357 -0.0038 -2.1791
C 3.6498 -0.5425 -0.7122
N -2.5751 3.2082 -3.4522
C 1.2953 -0.6553 -0.2110
H -0.4000 1.8478 2.2444
H -0.2379 -3.0236 2.3692
H 0.7223 1.7514 -0.5116
H -4.1987 2.6667 -4.6963
C -2.1695 1.0603 -2.7731
C -0.4278 -2.1248 -1.1054
Si 0.1418 -0.5680 2.4282
H 1.5710 -1.3309 4.3237
C -0.6942 2.6685 -1.8248
H 4.9464 -0.3903 0.9923
C -3.4183 2.3826 -4.0109
H -1.5480 -2.1834 3.1968
H 2.0976 -0.6916 -2.1965
H 4.4547 -0.5301 -1.4337
H 0.1427 -0.4691 4.8872
H -1.4875 0.8864 1.2429
C 1.5416 -0.5763 1.1645
H 3.1161 -0.4167 2.6228
H -3.7583 0.2744 -3.9442
C -0.8715 -2.1359 2.3409
N -0.0563 -0.7827 -0.6750
H -0.0869 -2.3353 -2.1234
C -1.7755 2.3955 -2.6640
C -0.9660 0.9163 2.1990
N -3.2289 1.0724 -3.6456
H -1.4749 -2.1746 1.4351
C 3.9242 -0.4645 0.6487
C -0.1128 1.5986 -1.1778
H -1.5079 -2.2333 -1.0815
C 2.8813 -0.4814 1.5685
H 1.5155 0.4331 4.2549
H -1.7148 0.9426 2.9934

CN(c1ccc2ncc(P(C)C)cc2c1)c1ccsn1, C15H16N3PS:

Rotational constants (GHz): 0.571, 0.128, 0.111

36
C15H16N3PS
H 2.4598 -0.6700 4.5524
N -2.4911 1.6987 -1.8669
C -1.9278 0.7084 -1.0285
C -0.6612 0.8180 -0.5053
N -1.9798 3.6799 -3.0000
C -1.6732 2.4290 -2.7113
C 3.0100 -1.4867 4.0881
H 3.3657 -3.5448 2.0626
C -2.2233 -1.4321 0.0747
C 1.1745 -0.1527 0.8534
H 1.0818 -3.1019 2.4857
H -3.4302 3.1989 -0.7069
H 4.9856 -2.8408 2.2102
H 2.4509 -2.4130 4.2187
H -3.6987 -0.5187 -1.1597
H -0.1594 0.8875 -3.2645
S -0.9106 4.2644 -4.1123
H -0.0576 1.6923 -0.7111
H -2.8083 -2.3110 0.3035
H 0.8619 2.7367 -4.8577
C 0.7541 -2.2716 1.8699
N -0.4630 -2.3702 1.3883
C -2.7117 -0.4363 -0.7262
C -0.1282 -0.2116 0.3052
H 1.8047 0.7049 0.6478
H 3.9686 -1.5818 4.5979
P 3.3302 -1.0834 2.3232
H -4.2405 2.7811 -2.2200
C 3.9974 -2.7056 1.7708
H 4.1063 -2.7018 0.6875
C -3.6856 2.3764 -1.3787
C -0.9145 -1.3475 0.6074
C 0.0068 2.8337 -4.2095
C 1.6354 -1.1789 1.6411
C -0.5283 1.8924 -3.3839
H -4.3009 1.6578 -0.8459

CN(c1cccc(C(N)=O)c1)c1nnc2cccnc2n1, C14H12N6O:

Rotational constants (GHz): 0.521, 0.205, 0.154

33
C14H12N6O
C -4.2662 1.7984 2.0638
C -4.4334 0.6484 1.3433
H -5.0958 2.2960 2.5426
C -2.0339 0.6918 0.9227
H 4.9237 -0.0870 -0.2013
N -0.1026 -1.5668 -0.9654
H -2.8249 3.2578 2.7427
C -3.2898 0.0775 0.7530
H -1.2378 -2.7365 -2.2781
C 3.3233 1.9997 -0.5545
N -1.8752 1.8365 1.6389
C 3.9029 -0.4058 -0.3520
C -2.9632 2.3454 2.1751
H 4.2930 -2.5026 -0.1387
C 2.2185 -2.1256 -0.5079
H -5.3916 0.1668 1.2080
C 1.2416 -1.1622 -0.7503
C 3.5449 -1.7451 -0.3230
H 0.5157 -2.9944 -2.3280
H 0.8571 0.9235 -1.0298
H 1.9472 -3.1702 -0.4563
C -1.1440 -0.9456 -0.3421
C 2.9225 0.5584 -0.5772
N -2.3645 -1.5776 -0.5234
O 4.4609 2.3590 -0.7941
H 2.6004 3.8329 -0.1221
C -0.3376 -2.8191 -1.6805
N -0.9409 0.1534 0.3611
C 1.6044 0.1820 -0.8041
H 1.4938 2.5601 0.2140
N -3.4129 -1.0646 0.0207
N 2.3220 2.8776 -0.2578
H -0.4575 -3.6621 -0.9993